Electron affinities of radicals (calculated, isolated molecules, 298.15 K, machine-learned potential, ±0.02 eV):

radical	anion	electron affinity (eV)
[NH]Cc1cccc(CN)n1	[NH-]Cc1cccc(CN)n1	1.133
[NH]Cc1cccc(C(N)=O)n1	[NH-]Cc1cccc(C(N)=O)n1	1.364
[NH]Cc1cccc(C(F)(F)F)n1	[NH-]Cc1cccc(C(F)(F)F)n1	1.377
[NH]Cc1cccc(C=O)n1	[NH-]Cc1cccc(C=O)n1	1.395
[NH]C(=O)c1cccc(CN)n1	[NH-]C(=O)c1cccc(CN)n1	3.022